**Tautomeric equilibria, calculated (gas phase, 298.15 K, from a machine-learned potential, ±0.7 kcal/mol)**

tautomer A: tautomer B, ΔH (A to B) (kcal/mol), ΔG (A to B) (kcal/mol)
CC(C)C(=Cc1ncn[nH]1)c1cccs1: CC(C)C(C=C1N=CN=N1)c1cccs1, 27.3, 27.1
CC(C)C(=Cc1ncn[nH]1)c1cccs1: CC(C)C(=Cc1nc[nH]n1)c1cccs1, 3.1, 3.0
CC(C)C(=Cc1ncn[nH]1)c1cccs1: CC(C)C(=Cc1nnc[nH]1)c1cccs1, 5.1, 5.0
CC(=O)Nc1cccc2cc(Br)[nH]c12: C=C(O)Nc1cccc2cc(Br)[nH]c12, 25.1, 25.5
CC(=O)Nc1cccc2cc(Br)[nH]c12: CC(O)=Nc1cccc2cc(Br)[nH]c12, 11.5, 11.7